## Geometry and vibrations, computed (isolated molecules, Å, at the energy minimum)

### CC(=O)CC(=C=O)CCC(=O)O, C8H10O4

22
C8H10O4
C -2.6111 0.9688 0.1897
C -1.1371 1.0585 -0.0934
O -0.6980 1.1811 -1.2147
C -0.2319 0.9831 1.1280
C 1.2177 0.7304 0.8241
C 2.0546 1.7448 0.8351
O 2.8032 2.6380 0.8654
C 1.7559 -0.6433 0.4915
C 1.3743 -1.1760 -0.8877
C -0.0267 -1.7092 -0.9612
O -0.7942 -1.8172 -0.0357
O -0.3449 -2.0919 -2.2081
H -2.8348 -0.0567 0.4871
H -3.1784 1.2251 -0.6993
H -2.8887 1.6205 1.0179
H -0.6147 0.2022 1.7881
H -0.3596 1.9279 1.6643
H 2.8437 -0.6170 0.5522
H 1.4136 -1.3466 1.2532
H 2.0336 -1.9998 -1.1703
H 1.4773 -0.4074 -1.6526
H -1.2538 -2.4153 -2.1735

Frequencies (harmonic, cm-1): 44, 59, 75, 76, 118, 124, 136, 148, 227, 247, 327, 361, 398, 459, 496, 515, 548, 595, 619, 649, 675, 781, 821, 824, 837, 951, 974, 993, 1039, 1068, 1167, 1194, 1205, 1220, 1238, 1282, 1324, 1358, 1373, 1394, 1431, 1440, 1449, 1457, 1476, 1479, 1488, 1777, 1802, 2177, 3031, 3044, 3045, 3053, 3082, 3096, 3116, 3117, 3163, 3772
Zero-point energy: 4.676 eV
Entropy at 298.15 K (vibrations below 60 cm^-1 counted as 60): 475.8 J/(mol K)
Rotational constants (GHz): 1.220, 0.745, 0.554

### CC(=O)CC(=C=O)CCl, C6H7ClO2

16
C6H7ClO2
C 1.5496 1.3001 1.5846
C 1.0363 0.6334 0.3359
O 1.7725 0.2432 -0.5402
C -0.4745 0.4649 0.2574
C -0.9270 -0.3819 -0.8944
C -1.7247 0.1153 -1.8164
O -2.4189 0.5590 -2.6360
C -0.5283 -1.8122 -0.9848
Cl -1.2255 -2.7761 0.3778
H 0.9940 2.2146 1.7901
H 2.6074 1.5175 1.4794
H 1.3980 0.6321 2.4334
H -0.8168 0.0273 1.2004
H -0.9148 1.4631 0.2135
H 0.5474 -1.9215 -0.9000
H -0.8745 -2.2790 -1.9005

Frequencies (harmonic, cm-1): 35, 47, 71, 101, 134, 175, 202, 314, 354, 423, 463, 531, 598, 668, 708, 798, 834, 842, 927, 984, 1046, 1170, 1190, 1223, 1267, 1285, 1353, 1398, 1435, 1457, 1474, 1486, 1495, 1782, 2189, 3027, 3046, 3079, 3108, 3116, 3167, 3174
Zero-point energy: 3.235 eV
Entropy at 298.15 K (vibrations below 60 cm^-1 counted as 60): 426.4 J/(mol K)
Rotational constants (GHz): 1.405, 0.990, 0.675

### CC(=O)CC(=C=O)Cc1ccc(C)cc1, C13H14O2

29
C13H14O2
C 2.5798 -0.7505 1.9514
C 2.2400 0.5938 1.3629
O 1.9910 1.5565 2.0518
C 2.2110 0.6507 -0.1563
C 1.5117 1.8610 -0.7033
C 2.1364 2.6562 -1.5413
O 2.6813 3.3641 -2.2918
C 0.0820 2.1651 -0.2948
C -0.7655 0.9181 -0.3316
C -1.1199 0.3273 -1.5450
C -1.8582 -0.8476 -1.5739
C -2.2629 -1.4730 -0.3922
C -3.0884 -2.7281 -0.4290
C -1.9018 -0.8850 0.8167
C -1.1623 0.2952 0.8479
H 1.7284 -1.4177 1.8063
H 3.4318 -1.1958 1.4381
H 2.7856 -0.6510 3.0122
H 1.7301 -0.2654 -0.5138
H 3.2481 0.6025 -0.4978
H -0.3347 2.9217 -0.9606
H 0.0782 2.5727 0.7160
H -0.8067 0.7901 -2.4728
H -2.1243 -1.2891 -2.5261
H -2.9758 -3.2982 0.4914
H -4.1469 -2.4922 -0.5454
H -2.7996 -3.3647 -1.2637
H -2.2011 -1.3523 1.7464
H -0.8874 0.7358 1.7983

Frequencies (harmonic, cm-1): 22, 31, 40, 48, 55, 72, 127, 138, 145, 171, 285, 297, 323, 350, 378, 389, 415, 459, 475, 513, 555, 599, 650, 669, 725, 765, 790, 826, 829, 848, 857, 861, 937, 967, 986, 988, 1011, 1041, 1043, 1065, 1128, 1186, 1186, 1202, 1215, 1232, 1241, 1246, 1307, 1330, 1350, 1354, 1395, 1418, 1429, 1443, 1455, 1474, 1486, 1489, 1497, 1503, 1554, 1624, 1664, 1779, 2177, 3020, 3039, 3041, 3051, 3069, 3100, 3105, 3112, 3127, 3164, 3164, 3166, 3180, 3182
Zero-point energy: 6.424 eV
Entropy at 298.15 K (vibrations below 60 cm^-1 counted as 60): 530.2 J/(mol K)
Rotational constants (GHz): 0.876, 0.389, 0.308